Electron affinities of radicals, computed (isolated molecules, 298.15 K, ±2 kJ/mol)

radical: anion, electron affinity (kJ/mol)
N[C]1CC(C2CC2)CCC1=O: N[C-]1CC(C2CC2)CCC1=O, 108.5
[NH]C1CC(C2CC2)CCC1=O: [NH-]C1CC(C2CC2)CCC1=O, 138.4
NC1CC(C2CC2)C[CH]C1=O: NC1CC(C2CC2)C[CH-]C1=O, 184.9